**Computed bond strengths (gas phase, 298.15 K, from a machine-learned potential, ±2 kJ/mol)**

NCCC(C=O)C=O:

bond	radicals formed	bond dissociation enthalpy (kJ/mol)
C-N	amino radical ([NH2]) + [CH2]CC(C=O)C=O	362
C-C	[CH2]N + [CH2]C(C=O)C=O	350
C-C	[CH2]CN + O=C[CH]C=O	333
C-C	NCC[CH]C=O + formyl radical ([CH]=O)	301
N-H	[NH]CCC(C=O)C=O + hydrogen atom ([H])	416
C-H	N[CH]CC(C=O)C=O + hydrogen atom ([H])	389
C-H	NC[CH]C(C=O)C=O + hydrogen atom ([H])	414
C-H	NCC[C](C=O)C=O + hydrogen atom ([H])	352
C-H	NCCC([C]=O)C=O + hydrogen atom ([H])	370

CC(=O)CCC(=C=O)C1CCC1:

bond	radicals formed	bond dissociation enthalpy (kJ/mol)
C-C	methyl radical ([CH3]) + O=[C]CCC(=C=O)C1CCC1	354
C-C	acetyl radical (C[C]=O) + [CH2]CC(=C=O)C1CCC1	351
C-C	[CH2]C(C)=O + [CH2]C(=C=O)C1CCC1	304
C-C	[CH2]CC(C)=O + O=C=[C]C1CCC1	371
C-C	CC(=O)CC[C]=C=O + [CH]1CCC1	380
C-H	[CH2]C(=O)CCC(=C=O)C1CCC1 + hydrogen atom ([H])	404
C-H	CC(=O)[CH]CC(=C=O)C1CCC1 + hydrogen atom ([H])	382
C-H	CC(=O)C[CH]C(=C=O)C1CCC1 + hydrogen atom ([H])	373
C-H	CC(=O)CCC(=C=O)[C]1CCC1 + hydrogen atom ([H])	369
C-H	CC(=O)CCC(=C=O)C1[CH]CC1 + hydrogen atom ([H])	420
C-H	CC(=O)CCC(=C=O)C1C[CH]C1 + hydrogen atom ([H])	421

Fc1ccc(C2CN2F)cc1:

bond	radicals formed	bond dissociation enthalpy (kJ/mol)
C-F	fluorine atom ([F]) + FN1CC1c1cc[c]cc1	530
C-C	Fc1cc[c]cc1 + FN1[CH]C1	460
F-N	Fc1ccc(C2C[N]2)cc1 + fluorine atom ([F])	283
C-H	Fc1[c]cc(C2CN2F)cc1 + hydrogen atom ([H])	482
C-H	Fc1c[c]c(C2CN2F)cc1 + hydrogen atom ([H])	471
C-H	Fc1ccc([C]2CN2F)cc1 + hydrogen atom ([H])	398
C-H	Fc1ccc(C2[CH]N2F)cc1 + hydrogen atom ([H])	436